## Conformers, computed (isolated molecules, atoms numbered as in the SMILES, hydrogens last, from a machine-learned potential, ±0.004 eV)

### C=CO[C@H](S)/C=C/c1ccc(F)cc1

conformer,shape,relative energy (eV)
1,C1-C2-O3-C4 2°; C2-O3-C4-S5 -75°; O3-C4-S5-H19 -79°; O3-C4-C6-C7 5°; C6-C7-C8-C9 166°,0.000
2,C1-C2-O3-C4 176°; C2-O3-C4-S5 -68°; O3-C4-S5-H19 -70°; O3-C4-C6-C7 5°; C6-C7-C8-C9 165°,0.031
3,C1-C2-O3-C4 -1°; C2-O3-C4-S5 -80°; O3-C4-S5-H19 54°; O3-C4-C6-C7 -131°; C6-C7-C8-C9 -167°,0.035
4,C1-C2-O3-C4 -9°; C2-O3-C4-S5 -154°; O3-C4-S5-H19 -77°; O3-C4-C6-C7 8°; C6-C7-C8-C9 164°,0.040
5,C1-C2-O3-C4 2°; C2-O3-C4-S5 -75°; O3-C4-S5-H19 -82°; O3-C4-C6-C7 -129°; C6-C7-C8-C9 169°,0.043

### C=CO[C@H]([SiH3])/C=C/C(N)=O

conformer,shape,relative energy (eV)
1,C1-C2-O3-C4 -6°; C2-O3-C4-Si5 -159°; O3-C4-C6-C7 10°; C6-C7-C8-N9 179°; C7-C8-N9-H20 180°,0.000
2,C1-C2-O3-C4 -176°; C2-O3-C4-Si5 -164°; O3-C4-C6-C7 10°; C6-C7-C8-N9 -180°; C7-C8-N9-H20 179°,0.039
3,C1-C2-O3-C4 -1°; C2-O3-C4-Si5 -168°; O3-C4-C6-C7 -157°; C6-C7-C8-N9 -179°; C7-C8-N9-H20 175°,0.056
4,C1-C2-O3-C4 0°; C2-O3-C4-Si5 -168°; O3-C4-C6-C7 -154°; C6-C7-C8-N9 -20°; C7-C8-N9-H20 -24°,0.092
5,C1-C2-O3-C4 165°; C2-O3-C4-Si5 -80°; O3-C4-C6-C7 8°; C6-C7-C8-N9 179°; C7-C8-N9-H20 -177°,0.098

### C=CO[C@H]([SiH3])/C=C/CC(C)=O

conformer,shape,relative energy (eV)
1,C1-C2-O3-C4 -1°; C2-O3-C4-Si5 -166°; O3-C4-C6-C7 -142°; C6-C7-C8-C9 -126°; C7-C8-C9-C10 171°,0.000
2,C1-C2-O3-C4 0°; C2-O3-C4-Si5 -166°; O3-C4-C6-C7 -144°; C6-C7-C8-C9 113°; C7-C8-C9-C10 -84°,0.011
3,C1-C2-O3-C4 0°; C2-O3-C4-Si5 -165°; O3-C4-C6-C7 -144°; C6-C7-C8-C9 126°; C7-C8-C9-C10 -173°,0.013
4,C1-C2-O3-C4 -5°; C2-O3-C4-Si5 -160°; O3-C4-C6-C7 12°; C6-C7-C8-C9 -24°; C7-C8-C9-C10 -83°,0.036
5,C1-C2-O3-C4 1°; C2-O3-C4-Si5 -83°; O3-C4-C6-C7 11°; C6-C7-C8-C9 116°; C7-C8-C9-C10 -79°,0.062

### C=CO[C@H]([SiH3])/C=C\N

conformer,shape,relative energy (eV)
1,C1-C2-O3-C4 -2°; C2-O3-C4-Si5 -165°; O3-C4-C6-C7 37°; C6-C7-N8-H18 -156°,0.000
2,C1-C2-O3-C4 -176°; C2-O3-C4-Si5 -171°; O3-C4-C6-C7 37°; C6-C7-N8-H18 -157°,0.020
3,C1-C2-O3-C4 1°; C2-O3-C4-Si5 -83°; O3-C4-C6-C7 -141°; C6-C7-N8-H18 21°,0.107
4,C1-C2-O3-C4 180°; C2-O3-C4-Si5 -172°; O3-C4-C6-C7 -147°; C6-C7-N8-H18 -31°,0.110
5,C1-C2-O3-C4 0°; C2-O3-C4-Si5 -82°; O3-C4-C6-C7 -151°; C6-C7-N8-H18 -162°,0.110